Enthalpies of isomers of C8H14O (calculated, gas phase, 298.15 K, ±0.8 kJ/mol)

isomer: enthalpy above the lowest of these (kJ/mol)
C=CCO/C=C/C(C)C: 0.0
C=CCO/C=C\C(C)C: 4.7